**Bond strengths (computed, gas phase, 298.15 K, some bonds left out, machine-learned potential, ±0.5 kcal/mol)**

O=C(CCl)Nc1cccc(S)c1:

bond  radicals formed                bond dissociation enthalpy (kcal/mol)
C-H   O=C(CCl)Nc1[c]ccc(S)c1 + [H]   114.1
C-H   O=C(CCl)Nc1cc[c]c(S)c1 + [H]   114.0
C-N   [NH]C(=O)CCl + Sc1c[c]ccc1     113.4
C-H   O=C(CCl)Nc1[c]c(S)ccc1 + [H]   113.2
C-H   O=C(CCl)Nc1c[c]cc(S)c1 + [H]   113.0
N-H   O=C(CCl)[N]c1cccc(S)c1 + [H]   99.4
C-H   O=C([CH]Cl)Nc1cccc(S)c1 + [H]  92.9
C-S   O=C(CCl)Nc1c[c]ccc1 + [SH]     88.0
C-N   O=[C]CCl + [NH]c1cccc(S)c1     86.0
C-C   O=[C]Nc1cccc(S)c1 + [CH2]Cl    85.4
S-H   O=C(CCl)Nc1cccc([S])c1 + [H]   81.0
C-Cl  [CH2]C(=O)Nc1cccc(S)c1 + [Cl]  79.7

COC(O)(CF)Cc1ccc(C(F)(F)F)cc1:

bond  radicals formed                          bond dissociation enthalpy (kcal/mol)
C-F   COC(O)(CF)Cc1ccc([C](F)F)cc1 + [F]       119.3
C-H   COC(O)(CF)Cc1c[c]c(C(F)(F)F)cc1 + [H]    114.2
C-H   COC(O)(CF)Cc1[c]cc(C(F)(F)F)cc1 + [H]    113.1
C-F   [CH2]C(O)(Cc1ccc(C(F)(F)F)cc1)OC + [F]   112.3
C-C   COC(O)(CF)Cc1cc[c]cc1 + F[C](F)F         110.7
O-H   COC([O])(CF)Cc1ccc(C(F)(F)F)cc1 + [H]    107.2
C-C   [CH2]C(O)(CF)OC + FC(F)(F)c1cc[c]cc1     105.0
C-H   COC(O)([CH]F)Cc1ccc(C(F)(F)F)cc1 + [H]   100.8
C-O   CO[C](CF)Cc1ccc(C(F)(F)F)cc1 + [OH]      99.5
C-H   [CH2]OC(O)(CF)Cc1ccc(C(F)(F)F)cc1 + [H]  96.8
C-H   COC(O)([CH]c1ccc(C(F)(F)F)cc1)CF + [H]   92.9
C-C   CO[C](O)Cc1ccc(C(F)(F)F)cc1 + [CH2]F     90.2
C-O   C[O] + O[C](CF)Cc1ccc(C(F)(F)F)cc1       88.9
C-O   [CH3] + [O]C(O)(CF)Cc1ccc(C(F)(F)F)cc1   84.8
C-C   CO[C](O)CF + [CH2]c1ccc(C(F)(F)F)cc1     76.1

NCNC(=O)Nc1ccc(N)cc1:

bond  radicals formed                  bond dissociation enthalpy (kcal/mol)
C-H   NCNC(=O)Nc1c[c]c(N)cc1 + [H]     113.2
C-H   NCNC(=O)Nc1[c]cc(N)cc1 + [H]     112.4
C-N   [NH]C(=O)NCN + Nc1cc[c]cc1       105.5
C-N   NCNC(=O)Nc1cc[c]cc1 + [NH2]      104.0
N-H   [NH]CNC(=O)Nc1ccc(N)cc1 + [H]    102.6
N-H   NC[N]C(=O)Nc1ccc(N)cc1 + [H]     101.3
C-N   [NH]CN + Nc1ccc(N[C]=O)cc1       94.6
C-H   N[CH]NC(=O)Nc1ccc(N)cc1 + [H]    93.3
N-H   [NH]c1ccc(NC(=O)NCN)cc1 + [H]    87.9
N-H   NCNC(=O)[N]c1ccc(N)cc1 + [H]     86.8
C-N   [CH2]N + [NH]C(=O)Nc1ccc(N)cc1   85.6
C-N   [NH2] + [CH2]NC(=O)Nc1ccc(N)cc1  83.6
C-N   NCN[C]=O + [NH]c1ccc(N)cc1       78.1

NC(N)C(=O)OCBr:

bond  radicals formed          bond dissociation enthalpy (kcal/mol)
N-H   [NH]C(N)C(=O)OCBr + [H]  102.6
C-H   NC(N)C(=O)O[CH]Br + [H]  99.3
C-O   NC(N)[C]=O + [O]CBr      95.1
C-C   N[CH]N + O=[C]OCBr       85.8
C-H   N[C](N)C(=O)OCBr + [H]   74.1
C-Br  [CH2]OC(=O)C(N)N + [Br]  67.7
C-N   [NH2] + N[CH]C(=O)OCBr   67.6

CCNC(=O)NCSC:

bond  radicals formed          bond dissociation enthalpy (kcal/mol)
N-H   CC[N]C(=O)NCSC + [H]     102.5
C-H   [CH2]CNC(=O)NCSC + [H]   102.3
N-H   CCNC(=O)[N]CSC + [H]     101.3
C-H   [CH2]SCNC(=O)NCC + [H]   95.7
C-N   CCN[C]=O + CSC[NH]       94.5
C-N   CC[NH] + CSCN[C]=O       94.5
C-H   C[CH]NC(=O)NCSC + [H]    93.7
C-H   CCNC(=O)N[CH]SC + [H]    92.3
C-N   [CH2]C + CSCNC([NH])=O   90.9
C-C   [CH3] + [CH2]NC(=O)NCSC  84.1
C-N   CCNC([NH])=O + [CH2]SC   84.0
C-S   CCNC(=O)NC[S] + [CH3]    74.9
C-S   [CH2]NC(=O)NCC + C[S]    68.0

COC(=O)CCC(C)CO:

bond  radicals formed             bond dissociation enthalpy (kcal/mol)
O-H   COC(=O)CCC(C)C[O] + [H]     107.7
C-O   C[O] + CC(CO)CC[C]=O        102.5
C-H   [CH2]C(CO)CCC(=O)OC + [H]   101.5
C-H   [CH2]OC(=O)CCC(C)CO + [H]   99.8
C-H   COC(=O)C[CH]C(C)CO + [H]    98.9
C-H   COC(=O)CC[C](C)CO + [H]     97.2
C-O   [CH2]C(C)CCC(=O)OC + [OH]   97.1
C-C   CO[C]=O + [CH2]CC(C)CO      96.7
C-H   COC(=O)CCC(C)[CH]O + [H]    95.4
C-H   COC(=O)[CH]CC(C)CO + [H]    92.6
C-C   [CH2]CC(=O)OC + C[CH]CO     90.8
C-O   [CH3] + CC(CO)CCC([O])=O    89.1
C-C   COC(=O)CC[CH]CO + [CH3]     88.6
C-C   [CH2]C(=O)OC + [CH2]C(C)CO  88.4
C-C   C[CH]CCC(=O)OC + [CH2]O     87.9

O=C(C[N+](=O)[O-])Nc1cccc(CO)c1:

bond  radicals formed                            bond dissociation enthalpy (kcal/mol)
C-H   O=C(C[N+](=O)[O-])Nc1[c]ccc(CO)c1 + [H]    113.8
C-H   O=C(C[N+](=O)[O-])Nc1cc[c]c(CO)c1 + [H]    113.4
C-H   O=C(C[N+](=O)[O-])Nc1[c]c(CO)ccc1 + [H]    113.4
C-N   [NH]C(=O)C[N+](=O)[O-] + OCc1c[c]ccc1      113.1
C-H   O=C(C[N+](=O)[O-])Nc1c[c]cc(CO)c1 + [H]    112.8
O-H   [O]Cc1cccc(NC(=O)C[N+](=O)[O-])c1 + [H]    104.9
C-C   O=C(C[N+](=O)[O-])Nc1c[c]ccc1 + [CH2]O     99.4
N-H   O=C(C[N+](=O)[O-])[N]c1cccc(CO)c1 + [H]    98.3
C-H   O=C([CH][N+](=O)[O-])Nc1cccc(CO)c1 + [H]   95.3
C-N   O=[C]C[N+](=O)[O-] + [NH]c1cccc(CO)c1      86.7
C-C   O=[C]Nc1cccc(CO)c1 + [CH2][N+](=O)[O-]     84.9
C-H   O=C(C[N+](=O)[O-])Nc1cccc([CH]O)c1 + [H]   83.0
C-O   [CH2]c1cccc(NC(=O)C[N+](=O)[O-])c1 + [OH]  81.5
C-N   [CH2]C(=O)Nc1cccc(CO)c1 + O=[N+][O-]       54.4

CSC=CC(=O)OCCl:

bond  radicals formed           bond dissociation enthalpy (kcal/mol)
C-H   CSC=[C]C(=O)OCCl + [H]    114.2
C-C   [CH]=CSC + O=[C]OCCl      108.6
C-H   CS[C]=CC(=O)OCCl + [H]    105.8
C-H   CSC=CC(=O)O[CH]Cl + [H]   98.1
C-O   CSC=C[C]=O + [O]CCl       95.8
C-H   [CH2]SC=CC(=O)OCCl + [H]  94.6
C-S   C[S] + [CH]=CC(=O)OCCl    89.0
C-O   CSC=CC([O])=O + [CH2]Cl   86.4
C-Cl  [CH2]OC(=O)C=CSC + [Cl]   82.1
C-S   [CH3] + O=C(C=C[S])OCCl   71.3